**Geometry and vibrations (calculated, gas phase, Å, at the energy minimum)**

**C#C[C@](C)(/C=C/Cc1c(C#N)nsc1NO)[C@@H]1CC[C@H]1[Si](C)(C)C, C18H25N3OSSi**

49
C18H25N3OSSi
S -5.3010 -1.7306 1.6375
C -3.3669 -0.3424 2.0327
H 0.8026 1.2704 0.3744
C 1.1811 -2.9493 -1.1923
H 2.8047 3.7773 -3.9287
C -3.9214 -2.5191 2.2742
H 3.0929 2.7385 0.2316
H 0.1833 3.5219 -0.5548
H -0.3103 3.4696 -2.2462
C 1.2059 -1.9851 -0.4675
H 3.3471 2.1003 -3.9860
C -0.6195 0.3119 -1.0435
H -1.5199 -2.8675 3.4817
H 3.3474 -0.3869 0.0135
C 0.5352 3.6489 -1.5801
H 4.2334 2.2068 -1.0041
H 0.8341 4.6916 -1.7005
H 1.1669 -3.7946 -1.8346
C 0.7520 0.4475 -0.3445
O -5.0552 -4.5075 2.0426
H -3.1082 -4.3458 2.1961
C -0.5414 -1.9316 1.8046
N -1.8246 1.7409 2.1234
H 1.6912 2.5074 -4.4325
H -5.4953 -4.8824 2.8103
C 2.5019 2.7458 -3.7421
C -1.5143 -1.9137 2.9508
H 2.2376 0.0534 -1.9650
C -2.9016 -1.6176 2.4529
C 1.4144 0.7328 -1.7271
H 2.7356 0.2925 1.5281
C 2.6989 -0.5745 0.8678
H -0.3271 1.0733 -3.1340
C 1.2535 -0.8072 0.4057
C -2.5408 0.8323 2.0738
H -1.2176 -1.1484 3.6697
C 0.0743 0.3504 -2.4233
H -1.1710 -0.5992 -0.8123
H 0.1140 -0.6243 -2.9043
H 0.4338 -0.1598 2.3268
H -0.6421 -2.7293 1.0757
H 3.7366 3.8969 -0.9286
C 0.3593 -0.9714 1.6083
N -3.9096 -3.8782 2.6037
C 3.3882 2.8695 -0.8108
N -4.6109 -0.2436 1.5952
H 3.0744 -1.4427 1.4066
H -1.2651 1.1679 -0.8567
Si 1.9633 2.5049 -1.9677

Vibrational wavenumbers, cm⁻¹: 12, 19, 32, 40, 50, 62, 74, 79, 102, 114, 122, 132, 135, 147, 155, 158, 166, 168, 173, 188, 197, 208, 215, 223, 240, 252, 269, 275, 292, 316, 343, 366, 378, 408, 415, 425, 448, 466, 510, 549, 571, 586, 593, 618, 641, 642, 650, 671, 675, 677, 699, 703, 715, 728, 741, 762, 765, 797, 828, 846, 854, 856, 861, 870, 880, 907, 936, 955, 973, 990, 999, 1005, 1011, 1048, 1056, 1065, 1089, 1119, 1137, 1164, 1189, 1206, 1220, 1230, 1268, 1276, 1277, 1281, 1285, 1287, 1288, 1295, 1316, 1337, 1346, 1378, 1382, 1406, 1424, 1454, 1458, 1458, 1460, 1463, 1469, 1470, 1475, 1482, 1493, 1495, 1501, 1503, 1591, 1717, 2164, 2283, 3023, 3024, 3025, 3028, 3037, 3039, 3041, 3051, 3062, 3089, 3105, 3106, 3106, 3106, 3107, 3108, 3109, 3118, 3124, 3129, 3135, 3149, 3459, 3506, 3818
Zero-point energy: 10.715 eV
Entropy at 298.15 K (vibrations below 60 cm^-1 counted as 60): 763.9 J/(mol K)
Rotational constants (GHz): 0.394, 0.102, 0.095

**O=[N+]([O-])c1ccc([C@H](Cl)Cc2ccncc2)cc1, C13H11ClN2O2**

29
C13H11ClN2O2
N 0.8752 3.6067 -0.0734
H 1.1100 -0.6526 -2.3203
H 1.1289 -3.2588 1.6254
C -0.2554 2.4108 -1.8251
H 2.3144 2.5617 0.9561
C -1.3548 -0.4490 0.6945
H 2.0310 0.4527 -0.3080
N 0.0889 -2.0387 3.7370
H -1.5691 -0.1778 2.8284
C 0.4421 -2.4766 1.3437
C 1.5846 2.4998 0.1592
Cl -1.2778 -2.2118 -2.7731
H -0.9973 2.4320 -2.6130
H 0.6473 -2.7592 -0.7670
C -0.7253 -1.1694 -0.3177
C -0.0265 3.5456 -1.0563
O -0.5180 -1.4032 4.5858
C -1.0944 -0.7262 2.0306
O 0.9168 -2.9065 3.9721
C -0.9559 -0.7737 -1.7497
H -2.0464 0.3425 0.4398
H -0.5913 4.4504 -1.2400
C 0.2315 -0.0075 -2.3430
C 1.4281 1.3169 -0.5533
C 0.1711 -2.1853 0.0158
H 0.0062 0.2171 -3.3852
H -1.8538 -0.1631 -1.8162
C -0.1963 -1.7364 2.3283
C 0.4860 1.2593 -1.5754

Vibrational wavenumbers, cm⁻¹: 23, 30, 36, 59, 78, 82, 140, 160, 187, 264, 269, 330, 346, 373, 384, 416, 450, 512, 528, 544, 582, 632, 646, 678, 703, 744, 762, 781, 809, 820, 850, 865, 871, 883, 887, 967, 981, 986, 998, 1005, 1009, 1034, 1046, 1091, 1106, 1122, 1134, 1170, 1199, 1224, 1235, 1243, 1255, 1270, 1319, 1340, 1346, 1364, 1376, 1386, 1446, 1449, 1491, 1531, 1535, 1587, 1611, 1647, 1650, 1656, 3059, 3097, 3118, 3169, 3172, 3185, 3188, 3191, 3196, 3235, 3236
Zero-point energy: 5.975 eV
Entropy at 298.15 K (vibrations below 60 cm^-1 counted as 60): 527.8 J/(mol K)
Rotational constants (GHz): 0.470, 0.275, 0.193

**COc1ccc([C@@H]2CC[C@H](CO)CC2)cc1, C14H20O2**

36
C14H20O2
H -1.5815 4.8993 -3.1268
H -1.4498 5.6525 -1.5188
H -1.2617 -2.0649 2.5359
H 0.0768 -3.8068 -0.5470
H 2.2282 -2.2876 0.9407
C 1.0296 2.5473 -1.2571
H -0.3733 0.2109 2.3266
H 2.2019 -3.1742 2.4604
H -1.4052 -3.1886 0.1688
H -0.5960 -1.6197 -1.5416
H 0.3014 -1.9734 3.3256
C 0.0341 -0.5801 1.6943
H 1.9871 -5.0731 1.1299
H 1.1042 -0.3776 1.5977
C -0.6161 -0.5126 0.3093
C -0.3285 -3.0151 0.0834
C 0.8514 1.3102 -0.6655
C 0.2897 -3.1027 1.4797
O 0.2017 4.5527 -2.1247
C -0.4250 0.8353 -0.3375
H 0.9654 -1.5076 -0.7642
C -0.1002 -1.6552 -0.5700
H -1.6937 -0.6621 0.4453
H -2.2230 3.5063 -1.4329
C -0.0745 3.3539 -1.5412
H -2.5077 1.3131 -0.3864
H 2.0151 2.9112 -1.5108
H -0.0461 -4.0364 1.9462
C -1.3510 2.9058 -1.2251
H -0.4892 6.2784 -2.8764
C -0.9016 5.3831 -2.4232
C -1.5083 1.6530 -0.6277
C -0.1913 -1.9402 2.3508
O 2.3023 -4.2748 0.7023
C 1.8120 -3.1625 1.4370
H 1.7227 0.7024 -0.4569

Vibrational wavenumbers, cm⁻¹: 28, 42, 65, 93, 103, 150, 196, 199, 222, 247, 269, 271, 292, 341, 369, 400, 424, 435, 465, 471, 510, 550, 570, 629, 648, 740, 770, 794, 805, 823, 830, 843, 890, 916, 944, 951, 967, 976, 980, 1024, 1031, 1062, 1082, 1085, 1096, 1110, 1119, 1133, 1179, 1183, 1190, 1196, 1213, 1214, 1236, 1264, 1288, 1297, 1316, 1327, 1335, 1337, 1359, 1370, 1378, 1387, 1390, 1398, 1410, 1430, 1455, 1479, 1484, 1492, 1495, 1505, 1506, 1518, 1522, 1554, 1628, 1665, 2994, 3000, 3007, 3020, 3021, 3027, 3030, 3034, 3063, 3076, 3078, 3087, 3089, 3105, 3155, 3169, 3171, 3203, 3217, 3840
Zero-point energy: 8.638 eV
Entropy at 298.15 K (vibrations below 60 cm^-1 counted as 60): 515.0 J/(mol K)
Rotational constants (GHz): 1.571, 0.204, 0.196

**O=C(N[C@H]1CC[C@H]2CCCCC[C@@H]2C1)[C@H]1CCO[C@@H]2C[C@H]2C1, C19H31NO2**

53
C19H31NO2
H -0.0742 1.5241 0.6379
C 2.1908 0.5604 1.2878
H -1.5111 0.5657 -2.8663
H -1.2494 -0.3512 -0.7913
C 2.7067 -0.5996 0.4029
C -1.5985 0.5240 1.7507
H 4.3575 2.3096 1.3122
C 3.1070 0.9740 2.4673
C 5.4137 -1.0651 -0.0097
H -3.9183 1.5973 -2.3928
H -2.2114 -2.8102 -0.3988
O 0.7243 -0.7050 2.6989
C -2.4297 -1.2846 -3.5298
C -2.5617 -2.0074 -1.0515
H 2.0740 1.4394 0.6434
H 6.1773 -0.6036 -0.6172
C -2.7258 1.7693 -0.1500
C -2.4856 0.2107 -3.2142
H -4.4509 -0.0610 -2.4350
C -2.2258 -0.6628 -0.3993
N -0.2314 0.8375 1.3532
H -3.4411 -1.6045 -3.7993
H 4.6684 -1.1513 2.0145
H 4.2584 0.7154 -0.3509
C 4.4706 1.6154 2.1520
H -0.8290 -2.0165 -2.2962
H -2.6837 0.7409 -4.1475
C -3.5874 0.5713 -2.2141
H 4.7959 2.1912 3.0169
H -3.4809 1.5139 1.8363
C -1.9035 -2.1867 -2.4180
H -4.1580 0.2011 -0.1869
C -2.0717 -0.7838 1.1149
O 5.5550 0.7156 1.8707
H -1.5860 0.4053 2.8342
H -1.8129 -1.4412 -4.4174
H 3.2239 0.1331 3.1505
H -2.1153 2.6152 1.7574
H 2.5544 1.7339 3.0274
C 5.0257 -0.4297 1.2877
H 2.6336 -1.5353 0.9590
C -3.2326 0.4459 -0.7241
H -3.4406 2.5656 -0.3667
H -2.0136 -3.2250 -2.7387
H -3.6471 -2.1275 -1.1303
H -1.3588 -1.5698 1.3660
H 2.0780 -0.6887 -0.4865
C 0.8363 0.1702 1.8534
H -1.7969 2.0480 -0.6627
C -2.5122 1.6790 1.3597
C 4.1360 -0.2556 0.1163
H 5.3904 -2.1449 -0.0361
H -3.0326 -1.0619 1.5599

Vibrational wavenumbers, cm⁻¹: 7, 24, 34, 49, 74, 91, 138, 153, 181, 189, 216, 231, 238, 260, 276, 309, 312, 321, 338, 358, 375, 380, 396, 411, 429, 441, 465, 466, 496, 508, 514, 548, 561, 693, 741, 751, 776, 785, 801, 805, 818, 844, 850, 853, 864, 882, 893, 924, 942, 944, 952, 969, 974, 981, 1001, 1009, 1023, 1036, 1051, 1055, 1059, 1075, 1081, 1094, 1102, 1109, 1113, 1125, 1126, 1136, 1141, 1154, 1156, 1184, 1192, 1209, 1212, 1228, 1231, 1249, 1262, 1268, 1270, 1280, 1283, 1302, 1311, 1314, 1321, 1328, 1336, 1344, 1355, 1360, 1369, 1374, 1383, 1384, 1389, 1393, 1395, 1396, 1401, 1405, 1409, 1409, 1416, 1451, 1482, 1484, 1488, 1491, 1492, 1494, 1500, 1501, 1505, 1508, 1509, 1521, 1541, 1731, 2978, 2990, 3000, 3002, 3004, 3011, 3014, 3015, 3021, 3023, 3024, 3031, 3032, 3034, 3058, 3060, 3062, 3064, 3068, 3070, 3075, 3081, 3088, 3090, 3097, 3100, 3120, 3136, 3144, 3239, 3648
Zero-point energy: 13.112 eV
Entropy at 298.15 K (vibrations below 60 cm^-1 counted as 60): 606.5 J/(mol K)
Rotational constants (GHz): 0.485, 0.137, 0.121

**F[C@H]1CCC[C@H]1Cl, C5H8ClF**

15
C5H8ClF
H 1.4367 -0.1727 1.2836
C -0.6702 0.9477 -0.6264
C 0.8736 0.8250 -0.5753
Cl -0.2989 -2.3872 1.5722
C -0.1643 -1.1721 0.2863
H 1.3231 1.7028 -0.1187
H -2.2109 -0.3765 0.2472
H 1.9644 -1.0543 -0.1483
C -1.1827 -0.0524 0.3928
C 1.1694 -0.4375 0.2626
F -1.1009 0.5147 1.6579
H -1.0523 0.6772 -1.6107
H -1.0333 1.9450 -0.3914
H -0.3370 -1.6974 -0.6524
H 1.2832 0.7377 -1.5793

Vibrational wavenumbers, cm⁻¹: 55, 140, 203, 295, 357, 445, 615, 728, 751, 844, 871, 903, 942, 963, 1012, 1042, 1064, 1146, 1186, 1220, 1265, 1274, 1304, 1306, 1336, 1352, 1366, 1390, 1482, 1498, 1520, 3066, 3078, 3082, 3086, 3112, 3117, 3132, 3143
Zero-point energy: 3.390 eV
Entropy at 298.15 K (vibrations below 60 cm^-1 counted as 60): 348.9 J/(mol K)
Rotational constants (GHz): 3.664, 1.694, 1.372

**COC(=O)c1ncnc(/C=N/OCO)c1C(=O)O, C9H9N3O6**

27
C9H9N3O6
H 2.2239 4.1646 -2.9189
O 0.9345 3.6149 -1.4871
O -1.3583 -3.2357 1.4517
H 0.8516 -0.8090 -2.3774
C -0.2272 2.5937 0.0995
O 0.4422 -2.6612 0.2388
C -2.0964 0.5528 2.3788
H 2.7417 1.7680 -1.5452
H -1.0377 -4.8215 0.1510
H -0.0229 -4.8183 1.6045
O 1.8843 -0.0170 -0.4875
C -0.7371 1.3887 0.7615
H -0.4141 3.5571 0.5605
C -0.5263 -2.3679 0.8950
H -2.8033 0.7448 3.1739
C 1.9038 3.2317 -2.4682
O 3.0064 2.6257 -1.9018
C -1.0158 -4.6087 1.2165
N -1.6117 1.6173 1.7438
N -1.8015 -0.7181 2.1373
H -1.7672 -5.1849 1.7421
C -0.9157 -0.9402 1.1646
C -0.3285 0.0853 0.4285
H 1.4006 2.5869 -3.1904
N 0.4390 2.4430 -0.9760
O 0.1326 -0.6078 -1.7640
C 0.7031 -0.1840 -0.6318

Vibrational wavenumbers, cm⁻¹: 18, 53, 58, 64, 106, 121, 135, 142, 163, 167, 178, 208, 231, 265, 285, 296, 346, 372, 390, 404, 501, 514, 552, 584, 588, 611, 634, 667, 695, 746, 770, 792, 853, 866, 942, 952, 984, 993, 1028, 1058, 1092, 1100, 1135, 1186, 1197, 1209, 1216, 1250, 1264, 1302, 1324, 1358, 1393, 1415, 1442, 1446, 1475, 1487, 1498, 1506, 1518, 1586, 1600, 1671, 1785, 1805, 3051, 3068, 3152, 3167, 3167, 3189, 3201, 3744, 3762
Zero-point energy: 5.275 eV
Entropy at 298.15 K (vibrations below 60 cm^-1 counted as 60): 552.6 J/(mol K)
Rotational constants (GHz): 0.804, 0.269, 0.212